Conformers (computed, isolated molecules, atoms numbered as in the SMILES, hydrogens last, ±0.4 kJ/mol)

C#C[C@]12NCC[C@@H]1COC[C@@H]2C:

{"conformer": "1", "shape": "C2 on C3 axial; N4 on C3 equatorial; C6 on C7 equatorial; C12 on C11 equatorial", "energy_above_the_lowest_kj_per_mol": 0.0}
{"conformer": "2", "shape": "differs in other angles", "energy_above_the_lowest_kj_per_mol": 27.4}

C=CC[C@@H]1CC[C@H](c2ccc([N+](=O)[O-])cc2)CC1:

{"conformer": "1", "shape": "C1-C2-C3-C4 -111°; C2-C3-C4-C5 -61°; C6-C7-C8-C9 -55°; C10-C11-N12-O13 180°; C3 on C4 axial; C8 on C7 equatorial", "energy_above_the_lowest_kj_per_mol": 0.0}
{"conformer": "2", "shape": "C1-C2-C3-C4 -9°; C2-C3-C4-C5 -71°; C6-C7-C8-C9 -62°; C10-C11-N12-O13 -180°; C3 on C4 axial; C8 on C7 equatorial", "energy_above_the_lowest_kj_per_mol": 2.4}
{"conformer": "3", "shape": "C1-C2-C3-C4 116°; C2-C3-C4-C5 65°; C6-C7-C8-C9 -60°; C10-C11-N12-O13 180°; C3 on C4 axial; C8 on C7 equatorial", "energy_above_the_lowest_kj_per_mol": 9.8}
{"conformer": "4", "shape": "C1-C2-C3-C4 -118°; C2-C3-C4-C5 -177°; C6-C7-C8-C9 -62°; C10-C11-N12-O13 -179°", "energy_above_the_lowest_kj_per_mol": 16.9}